# Reaction enthalpies from bond strengths, computed (gas phase, 298.15 K, bond dissociation enthalpies in kJ/mol, ±2 kJ/mol)

CC(=O)C=CCNC(C)=O + chlorine, ClCl → CC(=O)C=CCNC(=O)CCl + hydrogen chloride, Cl; broken C-H in CC(=O)C=CCNC(C)=O 411.7, Cl-Cl in chlorine, ClCl 242.0; formed C-Cl in CC(=O)C=CCNC(=O)CCl 334.6, H-Cl in hydrogen chloride, Cl 431.1; ΔH 653.7 - 765.7 = -112.0 kJ/mol

CC(=O)C=CCOC(C)=O + hydrogen fluoride, F → CC(=O)OCC=CF + acetaldehyde, CC=O; broken C-C in CC(=O)C=CCOC(C)=O 402.2, F-H in hydrogen fluoride, F 570.3; formed C-F in CC(=O)OCC=CF 519.7, C-H in acetaldehyde, CC=O 372.9; ΔH 972.5 - 892.6 = 79.9 kJ/mol

CC(=O)C=CCS + hydrogen peroxide, OO → water, O + O=C(C=CCS)CO; broken H-C in CC(=O)C=CCS 405.4, O-O in hydrogen peroxide, OO 209.5; formed H-O in water, O 496.4, C-O in O=C(C=CCS)CO 378.3; ΔH 614.9 - 874.7 = -259.8 kJ/mol

CC(=O)CC=CBr + water, O → OC=CBr + acetone, CC(C)=O; broken C-C in CC(=O)CC=CBr 397.4, O-H in water, O 496.4; formed C-O in OC=CBr 462.1, C-H in acetone, CC(C)=O 403.2; ΔH 893.8 - 865.3 = 28.5 kJ/mol

CC(=O)CC=CC=O + water, O → CC(=O)CC=C(O)C=O + hydrogen, [H][H]; broken C-H in CC(=O)CC=CC=O 471.5, O-H in water, O 496.4; formed C-O in CC(=O)CC=C(O)C=O 488.8, H-H in hydrogen, [H][H] 435.4; ΔH 967.9 - 924.2 = 43.7 kJ/mol

CC(=O)CC=CCN + hydrogen peroxide, OO → CC(=O)C(O)C=CCN + water, O; broken C-H in CC(=O)CC=CCN 335.5, O-O in hydrogen peroxide, OO 209.5; formed C-O in CC(=O)C(O)C=CCN 323.7, H-O in water, O 496.4; ΔH 545.0 - 820.1 = -275.1 kJ/mol